Acidities, calculated (gas phase, 298.15 K, ±0.02 eV)

C1NCC2OCOC2N1

ion formed: atom; deprotonation enthalpy (eV)
C1[N-]CC2OCOC2N1: N; 16.576

NC(=O)C1CCN(O)C1

[NH-]C(=O)C1CCN(O)C1: N; 15.530
NC(=O)[C-]1CCN(O)C1: C; 16.153

CC(C)c1ccc(C(=O)O)s1

CC(C)c1ccc(C(=O)[O-])s1: O; 14.681